Enthalpies of isomers, computed (isolated molecules, 298.15 K, machine-learned potential, ±0.3 kcal/mol)

**C8H8O3**

isomer: relative enthalpy (kcal/mol)
C#C[C@@H](C=O)/C=C/C(=O)OC: 0.0
C#C[C@@H](C=O)/C=C\C(=O)OC: 0.9

**C17H23N3OS2**

c1nnc2c(n1)SC[C@@H]2CC[C@@H]1C[C@@H]2[C@H]3CCCC[C@H]3O[C@@H]2S1: 0.0
c1nnc2c(n1)SC[C@@H]2CC[C@@H]1C[C@@H]2[C@H]3CCCC[C@@H]3O[C@@H]2S1: 1.3
c1nnc2c(n1)SC[C@@H]2CC[C@@H]1C[C@H]2[C@@H]3CCCC[C@H]3O[C@H]2S1: 4.0
c1nnc2c(n1)SC[C@@H]2CC[C@@H]1C[C@@H]2[C@H]3CCCC[C@H]3O[C@H]2S1: 15.1